**Deprotonation enthalpies (computed, gas phase, 298.15 K, ±2 kJ/mol)**

**O=[N+]([O-])C1CCCCC1C1CC1**

| ion formed | atom | deprotonation enthalpy (kJ/mol) |
| --- | --- | --- |
| O=[N+]([O-])[C-]1CCCCC1C1CC1 | C | 1497 |

**CS(=O)(=O)c1cccnc1C(F)(F)F**

| ion formed | atom | deprotonation enthalpy (kJ/mol) |
| --- | --- | --- |
| [CH2-]S(=O)(=O)c1cccnc1C(F)(F)F | C | 1480 |

**Oc1cnoc1**

| ion formed | atom | deprotonation enthalpy (kJ/mol) |
| --- | --- | --- |
| [O-]c1cnoc1 | O | 1441 |

**Brc1cc(C2CC2)n[nH]1**

| ion formed | atom | deprotonation enthalpy (kJ/mol) |
| --- | --- | --- |
| Brc1cc(C2CC2)n[n-]1 | N | 1432 |

**COC(=O)C1COC(C(F)(F)F)C1**

| ion formed | atom | deprotonation enthalpy (kJ/mol) |
| --- | --- | --- |
| COC(=O)[C-]1COC(C(F)(F)F)C1 | C | 1506 |